## Enthalpies of isomers (computed, gas phase, 298.15 K)

### C13H14O2 (±1 kJ/mol)

isomer,enthalpy above the lowest of these (kJ/mol)
COC(=O)/C=C\[C@@H]1C[C@@H]1c1ccccc1,6
COC(=O)/C=C\[C@@H]1C[C@H]1c1ccccc1,2
COC(=O)/C=C/[C@@H]1C[C@@H]1c1ccccc1,1
COC(=O)/C=C/[C@@H]1C[C@H]1c1ccccc1,0

### C15H13N5O (±4 kJ/mol)

isomer,enthalpy above the lowest of these (kJ/mol)
C=Cc1nnnc2cc(OCc3cncnc3)c(C)cc12,306
O[C@@](/C=N/c1ccccc1)(c1ccccn1)c1c[nH]nn1,199
CNc1cc(C(=O)Cc2cccnn2)c2nccnc2c1,176
CC(=O)Nc1nccnc1Cc1ccc2ncncc2c1,0

### C10H16O (±0.9 kJ/mol)

isomer,enthalpy above the lowest of these (kJ/mol)
CC/C=C\[C@@H]1C[C@H]1CC(C)=O,3
CC/C=C\[C@@H]1C[C@@H]1CC(C)=O,2
CC/C=C/[C@@H]1C[C@H]1CC(C)=O,1
CC/C=C/[C@@H]1C[C@@H]1CC(C)=O,0

### C10H18O2 (±0.9 kJ/mol)

isomer,enthalpy above the lowest of these (kJ/mol)
CC(C)[C@@H]1C[C@@H](C(C)C)C(=O)O1,3
CC(C)[C@@H]1C[C@H](C(C)C)C(=O)O1,0

### C6H10O3S2 (±0.9 kJ/mol)

isomer,enthalpy above the lowest of these (kJ/mol)
CSCC(=O)/C=C(/O)[S@@](C)=O,1
CSCC(=O)/C=C(\O)[S@@](C)=O,0

### C9H16B2O6 (±1.1 kJ/mol)

isomer,enthalpy above the lowest of these (kJ/mol)
COC(=O)[C@@]12CCC[C@]1(B(O)O)C[C@@H]2B(O)O,9
COC(=O)[C@@]12CCC[C@]1(B(O)O)C[C@H]2B(O)O,0

### C7H8ClNO (±0.8 kJ/mol)

isomer,enthalpy above the lowest of these (kJ/mol)
C/N=C(\CCl)c1ccco1,3
C/N=C(/CCl)c1ccco1,0

### C18H30ClNO3S (±4 kJ/mol)

isomer,enthalpy above the lowest of these (kJ/mol)
CCO[C@@H]1CC[C@@H](/N=C\[C@@H]2O[C@H]2Cl)O[C@@]2(CC)CSC[C@@H](C)[C@H]2C1,272
C[C@@H](CC[C@@H]1CCNC1)O[C@]1(Cl)CC[C@@H]2CCCS[C@]2(C(=O)O)C1,0